Electron affinities of radicals (computed, gas phase, 298.15 K, ±0.5 kcal/mol)

radical: anion, electron affinity (kcal/mol)
C#CCC=CC(=C)C[NH]: C#CCC=CC(=C)C[NH-], 23.8
C=C(C#CC)C=C[NH]: C=C(C#CC)C=C[NH-], 35.1
[CH2]C(=O)NC=CC(=C)C(=C)C: C=C(C)C(=C)C=CNC([CH2-])=O, 47.2
C#CCC(=C)C=C[S]: C#CCC(=C)C=C[S-], 54.5
C=C(C)C(=C)C=C[N]C(C)=O: C=C(C)C(=C)C=C[N-]C(C)=O, 56.0
C=C(C)C(=C)C=CC([NH])=O: C=C(C)C(=C)C=CC([NH-])=O, 69.7
[C]#CCC=CC(=C)c1ccc(OC)cc1: [C-]#CCC=CC(=C)c1ccc(OC)cc1, 70.5
[C]#CCC=CC(=C)CN: [C-]#CCC=CC(=C)CN, 71.5
[C]#CCC=CC(=C)c1ccc(Cl)cc1: [C-]#CCC=CC(=C)c1ccc(Cl)cc1, 72.9
[C]#CCC(=C)C=CS: [C-]#CCC(=C)C=CS, 76.4